Enthalpies of homolysis of CP(C)c1nnnn1Cc1nncc2nn(C(F)(F)F)nc12 (calculated, isolated molecules, 298.15 K, from a machine-learned potential, ±0.03 eV)

bond	radicals formed	enthalpy of homolysis (eV)
C-P	[CH3] (methyl radical) + C[P]c1nnnn1Cc1nncc2nn(C(F)(F)F)nc12	3.162
C-P	C[P]C + FC(F)(F)n1nc2cnnc(Cn3[c]nnn3)c2n1	4.294
C-N	CP(C)C1=NN=N[N]1 + [CH2]c1nncc2nn(C(F)(F)F)nc12	3.311
C-C	[CH2]n1nnnc1P(C)C + FC(F)(F)n1nc2[c]nncc2n1	4.164
C-N	CP(C)c1nnnn1Cc1nncc2c1=N[N]N=2 + F[C](F)F	4.149
C-F	CP(C)c1nnnn1Cc1nncc2nn([C](F)F)nc12 + [F] (fluorine atom)	5.357
C-H	[CH2]P(C)c1nnnn1Cc1nncc2nn(C(F)(F)F)nc12 + [H] (hydrogen atom)	4.336
C-H	CP(C)c1nnnn1[CH]c1nncc2nn(C(F)(F)F)nc12 + [H] (hydrogen atom)	3.742
C-H	CP(C)c1nnnn1Cc1nn[c]c2nn(C(F)(F)F)nc12 + [H] (hydrogen atom)	4.721